Calculated enthalpies of homolysis (gas phase, 298.15 K, ±2 kJ/mol)

OCC1(F)CCC(S)C1:

bond: radicals formed, enthalpy of homolysis (kJ/mol)
- C-F: OC[C]1CCC(S)C1 + [F], 481.0
- O-H: [O]CC1(F)CCC(S)C1 + [H], 444.7
- C-H: OCC1(F)[CH]CC(S)C1 + [H], 409.5
- C-H: OCC1(F)[CH]C(S)CC1 + [H], 408.2
- C-H: OCC1(F)C[CH]C(S)C1 + [H], 403.1
- C-O: [OH] + [CH2]C1(F)CCC(S)C1, 400.5
- C-H: O[CH]C1(F)CCC(S)C1 + [H], 399.5
- C-H: OCC1(F)CC[C](S)C1 + [H], 382.5
- C-C: [CH2]O + F[C]1CCC(S)C1, 373.7
- S-H: OCC1(F)CCC([S])C1 + [H], 366.5
- C-S: OCC1(F)C[CH]CC1 + [SH], 301.2

CC(=O)CC=C=CCl:

- C-H: [CH2]C(=O)CC=C=CCl + [H], 403.4
- C-H: CC(=O)CC=C=[C]Cl + [H], 394.3
- C-H: CC(=O)C[C]=C=CCl + [H], 363.2
- C-C: [CH3] + O=[C]CC=C=CCl, 355.3
- C-H: CC(=O)[CH]C=C=CCl + [H], 341.5
- C-C: [CH2]C(C)=O + [CH]=C=CCl, 301.9
- C-Cl: [CH]=C=CCC(C)=O + [Cl], 296.7
- C-C: C[C]=O + [CH2]C=C=CCl, 290.7

C#CCC=CCF:

- C-H: [C]#CCC=CCF + [H], 557.9
- C-H: C#CCC=[C]CF + [H], 466.2
- C-C: [C]#C + [CH2]C=CCF, 462.0
- C-H: C#CC[C]=CCF + [H], 461.3
- C-C: [CH]=CCC#C + [CH2]F, 432.7
- C-F: C#CCC=C[CH2] + [F], 409.2
- C-C: C#C[CH2] + [CH]=CCF, 378.6
- C-H: C#CCC=C[CH]F + [H], 354.3
- C-H: C#C[CH]C=CCF + [H], 330.9

CC(=O)On1cccc1:

- C-H: CC(=O)On1[c]ccc1 + [H], 508.4
- C-H: CC(=O)On1c[c]cc1 + [H], 499.3
- C-H: [CH2]C(=O)On1cccc1 + [H], 412.9
- C-C: [CH3] + O=[C]On1cccc1, 399.0
- C-O: C[C]=O + [O]n1cccc1, 277.9
- N-O: CC([O])=O + C1=C[N]C=C1, 176.7